Tautomers, calculated (gas phase, 298.15 K, from a machine-learned potential, ±2 kJ/mol)

tautomer A: tautomer B | ΔH (A to B) (kJ/mol) | ΔG (A to B) (kJ/mol)
- NC=NOC(=O)Cc1cccs1: N=CNOC(=O)Cc1cccs1 | 39 | 39
- NC=NOC(=O)Cc1cccs1: N=CNOC(O)=Cc1cccs1 | 109 | 112
- NC=NOC(=O)Cc1cccs1: NC=NOC(O)=Cc1cccs1 | 66 | 65
- NCC(=O)ON=CC1CCC1: N=CC(O)ON=CC1CCC1 | 71 | 74
- NCC(=O)ON=CC1CCC1: NC=C(O)ON=CC1CCC1 | 89 | 90
- NCC=NOC(=O)CCN: NCC=NOC(O)=CCN | 82 | 84
- NCC=NOC(=O)Cc1ccc([N+](=O)[O-])cc1: NCC=NOC(O)=Cc1ccc([N+](=O)[O-])cc1 | 65 | 66
- NCCC(=O)ON=C[SiH3]: NCC=C(O)ON=C[SiH3] | 79 | 78
- Nc1ccc(CC(=O)ON=CC2CO2)cc1: Nc1ccc(C=C(O)ON=CC2CO2)cc1 | 75 | 77